Electron affinities of radicals, computed (isolated molecules, 298.15 K, machine-learned potential, ±0.5 kcal/mol)

radical	anion	electron affinity (kcal/mol)
CC(C)[CH]C(=O)C=[N+]=[N-]	CC(C)[CH-]C(=O)C=[N+]=[N-]	43.4
CC[CH]C(=O)C=[N+]=[N-]	CC[CH-]C(=O)C=[N+]=[N-]	43.9
C=C[CH]C(=O)C=[N+]=[N-]	C=C[CH-]C(=O)C=[N+]=[N-]	45.9
C=CC[CH]C(=O)C=[N+]=[N-]	C=CC[CH-]C(=O)C=[N+]=[N-]	47.0
CC#C[CH]C(=O)C=[N+]=[N-]	CC#C[CH-]C(=O)C=[N+]=[N-]	47.7
C#CC[CH]C(=O)C=[N+]=[N-]	C#CC[CH-]C(=O)C=[N+]=[N-]	49.1
C#C[CH]C(=O)C=[N+]=[N-]	C#C[CH-]C(=O)C=[N+]=[N-]	52.9
O=C([CH]Cl)C=CO	O=C(C=CO)[CH-]Cl	55.8
[CH2]C(=O)CC(=O)C=[N+]=[N-]	[CH2-]C(=O)CC(=O)C=[N+]=[N-]	56.7
O=C([CH][SiH3])C=CO	O=C(C=CO)[CH-][SiH3]	63.0
CC(=O)[CH]C(=O)C=[N+]=[N-]	CC(=O)[CH-]C(=O)C=[N+]=[N-]	68.9
[O]C=CC(=O)C[SiH3]	O=C(C=C[O-])C[SiH3]	72.0
[O]C=CC(=O)CCl	O=C(C=C[O-])CCl	74.3
[C]#CCC(=O)C=[N+]=[N-]	[C-]#CCC(=O)C=[N+]=[N-]	74.5
[C]#CCCC(=O)C=[N+]=[N-]	[C-]#CCCC(=O)C=[N+]=[N-]	79.0
O=C(O)[CH]C(=O)C=CO	O=C(O)[CH-]C(=O)C=CO	80.3
[O]C=CC(=O)CC(=O)O	O=C(O)CC(=O)C=C[O-]	86.5
[O]C(=O)CC(=O)C=CO	O=C([O-])CC(=O)C=CO	90.4